## Bonds broken and formed (calculated, gas phase, 298.15 K, bond dissociation enthalpies in kJ/mol, ±1.9 kJ/mol)

O=[N+]([O-])CCCO + hydrogen sulfide, S -> OCCCS + O=[NH+][O-]: ΔH 35.7 kJ/mol
  broken: C-N in O=[N+]([O-])CCCO 263.4, S-H in hydrogen sulfide, S 380.5
  formed: C-S in OCCCS 313.7, N-H in O=[NH+][O-] 294.5

COC(=O)C(Cl)Cl + methane, C -> chloromethane, CCl + COC(=O)CCl: ΔH -1.9 kJ/mol
  broken: Cl-C in COC(=O)C(Cl)Cl 292.7, C-H in methane, C 438.0
  formed: Cl-C in chloromethane, CCl 349.7, C-H in COC(=O)CCl 382.9